**Conformers, computed (isolated molecules, atoms numbered as in the SMILES, hydrogens last, ±0.4 kJ/mol)**

COc1ccnc(S(C)(=O)=O)n1:

conformer: shape | energy above the lowest (kJ/mol)
1: C1-O2-C3-C4 -180°; N6-C7-S8-C9 0° | 0.00
2: C1-O2-C3-C4 179°; N6-C7-S8-C9 173° | 7.89
3: C1-O2-C3-C4 0°; N6-C7-S8-C9 -180° | 21.39
4: C1-O2-C3-C4 0°; N6-C7-S8-C9 0° | 22.26

COC(=O)COC(=O)/C=C/c1ccc(F)cc1:

1: C1-O2-C3-O4 -1°; O2-C3-C5-O6 -176°; C3-C5-O6-C7 74°; C5-O6-C7-O8 4°; O6-C7-C9-C10 -180° | 0.00
2: C1-O2-C3-O4 3°; O2-C3-C5-O6 12°; C3-C5-O6-C7 70°; C5-O6-C7-O8 2°; O6-C7-C9-C10 179° | 2.29
3: C1-O2-C3-O4 3°; O2-C3-C5-O6 11°; C3-C5-O6-C7 71°; C5-O6-C7-O8 1°; O6-C7-C9-C10 -179° | 2.30
4: C1-O2-C3-O4 -1°; O2-C3-C5-O6 -175°; C3-C5-O6-C7 73°; C5-O6-C7-O8 6°; O6-C7-C9-C10 6° | 2.83
5: C1-O2-C3-O4 3°; O2-C3-C5-O6 15°; C3-C5-O6-C7 69°; C5-O6-C7-O8 1°; O6-C7-C9-C10 1° | 5.09

COC(=O)COC(=O)/C=C\c1ccc(F)cc1:

1: C1-O2-C3-O4 -1°; O2-C3-C5-O6 -175°; C3-C5-O6-C7 73°; C5-O6-C7-O8 5°; O6-C7-C9-C10 26° | 0.00
2: C1-O2-C3-O4 -1°; O2-C3-C5-O6 -178°; C3-C5-O6-C7 70°; C5-O6-C7-O8 7°; O6-C7-C9-C10 148° | 0.10
3: C1-O2-C3-O4 3°; O2-C3-C5-O6 12°; C3-C5-O6-C7 67°; C5-O6-C7-O8 3°; O6-C7-C9-C10 157° | 5.48
4: C1-O2-C3-O4 1°; O2-C3-C5-O6 176°; C3-C5-O6-C7 -74°; C5-O6-C7-O8 -2°; O6-C7-C9-C10 35° | 8.13